Reaction thermochemistry, computed (gas phase, 298.15 K, machine-learned potential, ±1.8 kJ/mol):

reaction	type	ΔH (kJ/mol)	ΔG (kJ/mol)
[C-]#[N+]CCO → N#CCCO	rearrangement of the isocyanide to the nitrile	-94	-94
[C-]#[N+]CCO + methane, C → ethanol, CCO + methyl isocyanide, [C-]#[N+]C	exchange of groups with methane	18	12
[C-]#[N+]CCO → [C-]#[N+]C=C + water, O	loss of water	39	-7
[C-]#[N+]CCO + methane, C → methanol, CO + [C-]#[N+]CC	exchange of groups with methane	24	15
[C-]#[N+]CCO → [C-]#[N+]CC=O + hydrogen, [H][H]	loss of hydrogen from the alcohol	90	51
[C-]#[N+]CCO + chlorine, ClCl → [C-]#[N+]C(Cl)CO + hydrogen chloride, Cl	chlorination of a saturated carbon	-107	-105
[C-]#[N+]CCO + chlorine, ClCl → [C-]#[N+]CC(O)Cl + hydrogen chloride, Cl	chlorination of a saturated carbon	-131	-128